A distorted molecule: computed positions (Å), relaxed positions (Å), forces (eV/Å, ±0.009) and work on the way back, half of force times distance (eV); atoms in the order of the SMILES, hydrogens last

O=C(O)CC(=O)OP(=O)(O)O

atom x y z x0 y0 z0 Fx Fy Fz work
O1 -1.183 -0.690 1.232 -1.233 -0.755 1.182 -5.385 -7.265 -5.841 0.517
C2 -0.618 0.062 1.822 -0.618 0.062 1.822 5.031 6.471 4.835 0.000
O3 -0.951 0.419 3.062 -0.951 0.419 3.062 0.007 0.453 0.865 0.000
C4 0.614 0.799 1.352 0.614 0.799 1.352 0.278 0.264 0.088 0.000
C5 0.967 0.332 -0.032 0.967 0.332 -0.032 0.005 0.073 0.172 0.000
O6 1.899 -0.376 -0.300 1.899 -0.376 -0.300 0.028 -0.046 -0.053 0.000
O7 0.065 0.779 -0.933 0.065 0.779 -0.933 -0.051 -0.031 -0.056 0.000
P8 -0.330 -0.129 -2.244 -0.330 -0.129 -2.244 0.064 0.124 -0.024 0.000
O9 -1.301 0.566 -3.050 -1.301 0.566 -3.050 -0.010 -0.023 0.004 0.000
O10 1.018 -0.454 -2.961 1.018 -0.454 -2.961 -0.032 -0.010 0.001 0.000
O11 -0.729 -1.484 -1.558 -0.729 -1.484 -1.558 -0.049 -0.055 0.130 0.000
H12 -1.739 -0.084 3.304 -1.739 -0.084 3.304 0.046 0.038 0.007 0.000
H13 0.394 1.866 1.350 0.394 1.866 1.350 0.034 0.003 -0.006 0.000
H14 1.434 0.605 2.037 1.434 0.605 2.037 0.016 0.025 -0.021 0.000
H15 1.680 -0.771 -2.329 1.680 -0.771 -2.329 0.012 0.000 0.008 0.000
H16 -1.170 -1.370 -0.702 -1.170 -1.370 -0.702 0.007 -0.021 -0.108 0.000

Sum of the work: 0.517 eV. Energy above the relaxed shape: 0.464 eV